# Computed reaction enthalpies from bond strengths (gas phase, 298.15 K, bond dissociation enthalpies in kJ/mol, from a machine-learned potential, ±2 kJ/mol)

FN1CCOC(Cl)C1 + BrBr → Br + FN1CC(Cl)OC(Br)C1; broken H-C in FN1CCOC(Cl)C1 415.3, Br-Br in BrBr 192.5; formed H-Br in Br 364.7, C-Br in FN1CC(Cl)OC(Br)C1 284.0; ΔH 607.8 - 648.7 = -40.9 kJ/mol

FC(F)C1CC(F)C(Cl)C1 + [H][H] → F + FC(F)C1CCC(Cl)C1; broken F-C in FC(F)C1CC(F)C(Cl)C1 464.8, H-H in [H][H] 435.4; formed F-H in F 570.3, C-H in FC(F)C1CCC(Cl)C1 404.5; ΔH 900.2 - 974.8 = -74.6 kJ/mol

COC(=O)c1nc2ccc(C=O)cc2[nH]1 + N → COC(N)=O + O=Cc1ccc2nc[nH]c2c1; broken C-C in COC(=O)c1nc2ccc(C=O)cc2[nH]1 459.6, N-H in N 448.6; formed C-N in COC(N)=O 435.9, C-H in O=Cc1ccc2nc[nH]c2c1 485.3; ΔH 908.2 - 921.2 = -13.0 kJ/mol